## Vibrations, calculated (gas phase, harmonic)

### COP(=O)(OC)O[C@@H]1CCC[C@H]1C(N)=O, C8H16NO5P

Vibrational wavenumbers, cm⁻¹: 22, 44, 61, 78, 84, 88, 113, 120, 148, 174, 197, 199, 235, 269, 306, 337, 381, 414, 426, 470, 489, 521, 537, 574, 624, 652, 694, 767, 780, 844, 866, 885, 888, 932, 941, 962, 975, 1026, 1046, 1087, 1105, 1110, 1120, 1143, 1187, 1192, 1192, 1210, 1219, 1220, 1240, 1269, 1302, 1307, 1311, 1345, 1350, 1366, 1407, 1416, 1479, 1485, 1486, 1500, 1509, 1510, 1516, 1516, 1517, 1651, 1757, 3050, 3054, 3055, 3059, 3068, 3079, 3095, 3111, 3117, 3126, 3139, 3143, 3172, 3174, 3502, 3692
Zero-point energy: 161.3 kcal/mol
Entropy at 298.15 K (vibrations below 60 cm^-1 counted as 60): 547.5 J/(mol K)
Rotational constants (GHz): 0.829, 0.380, 0.347

### C[Si](C)(C)CC(=O)CCCO, C8H18O2Si

Vibrational wavenumbers, cm⁻¹: 27, 30, 57, 96, 131, 146, 152, 160, 171, 188, 197, 215, 224, 251, 258, 308, 386, 480, 497, 538, 594, 620, 680, 687, 692, 706, 719, 766, 770, 830, 860, 871, 877, 895, 915, 944, 1039, 1064, 1094, 1135, 1143, 1201, 1226, 1248, 1290, 1292, 1299, 1300, 1376, 1385, 1401, 1447, 1454, 1456, 1460, 1461, 1463, 1469, 1473, 1478, 1482, 1530, 1734, 3009, 3025, 3028, 3029, 3030, 3044, 3049, 3059, 3074, 3093, 3108, 3109, 3111, 3113, 3113, 3115, 3122, 3749
Zero-point energy: 156.3 kcal/mol
Entropy at 298.15 K (vibrations below 60 cm^-1 counted as 60): 516.9 J/(mol K)
Rotational constants (GHz): 1.948, 0.435, 0.414

### NC[C@@H](CO)CC1CC1, C7H15NO

Vibrational wavenumbers, cm⁻¹: 74, 91, 109, 180, 190, 252, 271, 291, 336, 387, 408, 494, 659, 714, 785, 793, 822, 843, 878, 912, 934, 946, 979, 1005, 1027, 1050, 1073, 1082, 1109, 1122, 1139, 1159, 1205, 1221, 1229, 1246, 1274, 1307, 1325, 1374, 1389, 1398, 1427, 1433, 1475, 1481, 1490, 1509, 1519, 1524, 1658, 2986, 2992, 3009, 3015, 3064, 3073, 3100, 3140, 3142, 3147, 3227, 3240, 3506, 3589, 3670
Zero-point energy: 137.9 kcal/mol
Entropy at 298.15 K (vibrations below 60 cm^-1 counted as 60): 406.0 J/(mol K)
Rotational constants (GHz): 2.682, 1.001, 0.882

### Cc1ccc(/C=C/C=C/C2CC2)cc1, C14H16

Vibrational wavenumbers, cm⁻¹: 14, 22, 38, 57, 66, 126, 154, 190, 229, 266, 312, 351, 366, 411, 427, 471, 516, 530, 610, 652, 720, 771, 782, 802, 824, 831, 844, 854, 866, 888, 921, 952, 965, 983, 1007, 1012, 1025, 1038, 1049, 1064, 1080, 1111, 1131, 1134, 1180, 1202, 1204, 1225, 1236, 1244, 1254, 1314, 1325, 1332, 1344, 1368, 1413, 1418, 1443, 1472, 1494, 1502, 1515, 1553, 1614, 1660, 1668, 1698, 3038, 3102, 3126, 3130, 3138, 3145, 3149, 3152, 3156, 3159, 3167, 3169, 3184, 3195, 3234, 3247
Zero-point energy: 161.0 kcal/mol
Entropy at 298.15 K (vibrations below 60 cm^-1 counted as 60): 498.4 J/(mol K)
Rotational constants (GHz): 3.238, 0.194, 0.186

### Cc1ccc(/C=C/C=C\C2CC2)cc1, C14H16

Vibrational wavenumbers, cm⁻¹: 17, 27, 44, 54, 71, 135, 164, 175, 255, 268, 299, 349, 360, 411, 422, 484, 546, 556, 629, 654, 719, 766, 774, 783, 822, 829, 844, 864, 866, 879, 914, 956, 966, 967, 982, 1004, 1007, 1037, 1051, 1064, 1076, 1085, 1126, 1132, 1191, 1202, 1204, 1220, 1240, 1243, 1277, 1298, 1325, 1333, 1349, 1361, 1417, 1438, 1467, 1474, 1496, 1501, 1512, 1553, 1613, 1656, 1661, 1691, 3037, 3103, 3126, 3136, 3138, 3145, 3150, 3161, 3167, 3167, 3172, 3184, 3192, 3195, 3232, 3246
Zero-point energy: 161.1 kcal/mol
Entropy at 298.15 K (vibrations below 60 cm^-1 counted as 60): 497.4 J/(mol K)
Rotational constants (GHz): 2.089, 0.220, 0.202